Tautomeric equilibria (calculated, isolated molecules, 298.15 K, ±0.5 kcal/mol)

tautomer A,tautomer B,ΔH (A to B) (kcal/mol),ΔG (A to B) (kcal/mol)
S=c1ncc(-c2ccccc2)c[nH]1,Sc1ncc(-c2ccccc2)cn1,-7.4,-7.6
S=c1ncc(Cc2ccccc2)c[nH]1,Sc1ncc(Cc2ccccc2)cn1,-6.5,-6.5
S=c1ncc(Cl)c[nH]1,Sc1ncc(Cl)cn1,-9.0,-9.0
BrC1=NC(=Cc2ccccc2)C=CN1,Brc1nccc(Cc2ccccc2)n1,-14.0,-13.4
BrC1=NC=CC(=Cc2ccccc2)N1,Brc1nccc(Cc2ccccc2)n1,-13.1,-13.0
C#Cc1ccnc(C(=C)O)n1,C#Cc1ccnc(C(C)=O)n1,-3.5,-4.3
C#Cc1ccnc(C(=N)O)n1,C#Cc1ccnc(C(N)=O)n1,-10.8,-11.4
C#CC1=NC(=C)NC=C1,C#Cc1ccnc(C)n1,-23.9,-24.1
C#CC1=CC=NC(=C)N1,C#Cc1ccnc(C)n1,-23.5,-23.7
C#Cc1cc[nH]c(=NC(C)=O)n1,C#Cc1ccnc(NC(C)=O)n1,-11.8,-11.7
C#Cc1ccnc(=NC(=C)O)[nH]1,C#Cc1ccnc(NC(C)=O)n1,-33.8,-34.1
C#Cc1ccnc(=NC(C)=O)[nH]1,C#Cc1ccnc(NC(C)=O)n1,-11.8,-11.7
C#Cc1ccnc(N=C(C)O)n1,C#Cc1ccnc(NC(C)=O)n1,-8.0,-8.2
C#Cc1ccnc(=O)[nH]1,C#Cc1ccnc(O)n1,-2.7,-2.4
C#Cc1cc[nH]c(=O)n1,C#Cc1ccnc(O)n1,-3.3,-3.0
C#Cc1ccnc(OC(=C)O)n1,C#Cc1ccnc(OC(C)=O)n1,-22.2,-23.2
C#Cc1ccnc(=S)[nH]1,C#Cc1ccnc(S)n1,-7.1,-7.1
C#Cc1cc[nH]c(=S)n1,C#Cc1ccnc(S)n1,-7.5,-7.5
C#CC1=NC(=C(C)C)C=CN1,C#Cc1nccc(C(C)C)n1,-17.4,-16.2
C#CC1=NC=CC(=C(C)C)N1,C#Cc1nccc(C(C)C)n1,-17.3,-16.3